Proton affinities, calculated (gas phase, 298.15 K, from a machine-learned potential, ±1.9 kJ/mol):

FC(F)C1CCCN1:

| ion formed | atom | proton affinity (kJ/mol) |
| --- | --- | --- |
| FC(F)C1CCC[NH2+]1 | N | 924 |

FC(F)C1CCCSC1:

| ion formed | atom | proton affinity (kJ/mol) |
| --- | --- | --- |
| FC(F)C1CCC[SH+]C1 | S | 833 |

FC(F)C1CCNC1:

| ion formed | atom | proton affinity (kJ/mol) |
| --- | --- | --- |
| FC(F)C1CC[NH2+]C1 | N | 938 |

FC(F)C1CCON1:

| ion formed | atom | proton affinity (kJ/mol) |
| --- | --- | --- |
| FC(F)C1CCO[NH2+]1 | N | 878 |
| FC(F)C1CC[OH+]N1 | O | 786 |